Conformers, computed (isolated molecules, atoms numbered as in the SMILES, hydrogens last, from a machine-learned potential, ±0.1 kcal/mol)

CC(=O)N/C(C)=C\c1cccs1:

conformer	shape	relative energy (kcal/mol)
1	C1-C2-N4-C5 180°; C2-N4-C5-C6 16°; C5-C7-C8-C9 38°	0.00
2	C1-C2-N4-C5 1°; C2-N4-C5-C6 -70°; C5-C7-C8-C9 175°	2.28
3	C1-C2-N4-C5 -1°; C2-N4-C5-C6 120°; C5-C7-C8-C9 -20°	2.73
4	C1-C2-N4-C5 -4°; C2-N4-C5-C6 46°; C5-C7-C8-C9 25°	2.90
5	C1-C2-N4-C5 172°; C2-N4-C5-C6 -119°; C5-C7-C8-C9 12°	4.15

CC(=O)N/C=C(/C)C#N:

conformer	shape	relative energy (kcal/mol)
1	C1-C2-N4-C5 -179°; C2-N4-C5-C6 180°	0.00
2	C1-C2-N4-C5 0°; C2-N4-C5-C6 -180°	2.83

CC(=O)N/C=C(/C)C(F)F:

conformer	shape	relative energy (kcal/mol)
1	C1-C2-N4-C5 179°; C2-N4-C5-C6 -178°; C5-C6-C8-F9 2°	0.00
2	C1-C2-N4-C5 -178°; C2-N4-C5-C6 179°; C5-C6-C8-F9 122°	1.77
3	C1-C2-N4-C5 1°; C2-N4-C5-C6 178°; C5-C6-C8-F9 121°	2.68
4	C1-C2-N4-C5 -176°; C2-N4-C5-C6 -46°; C5-C6-C8-F9 -158°	4.67
5	C1-C2-N4-C5 167°; C2-N4-C5-C6 55°; C5-C6-C8-F9 117°	4.68

CC(=O)N/C=C(\C)C(F)F:

conformer	shape	relative energy (kcal/mol)
1	C1-C2-N4-C5 178°; C2-N4-C5-C6 -180°; C5-C6-C8-F9 122°	0.00
2	C1-C2-N4-C5 0°; C2-N4-C5-C6 -180°; C5-C6-C8-F9 121°	1.63
3	C1-C2-N4-C5 179°; C2-N4-C5-C6 -177°; C5-C6-C8-F9 3°	1.71
4	C1-C2-N4-C5 0°; C2-N4-C5-C6 -179°; C5-C6-C8-F9 1°	2.48
5	C1-C2-N4-C5 -172°; C2-N4-C5-C6 -53°; C5-C6-C8-F9 120°	4.41

CC(=O)N/C=C(\C)[C@@H]1CO1:

conformer	shape	relative energy (kcal/mol)
1	C1-C2-N4-C5 -179°; C2-N4-C5-C6 -178°; C5-C6-C8-C9 73°	0.00
2	C1-C2-N4-C5 178°; C2-N4-C5-C6 179°; C5-C6-C8-C9 -39°	0.00
3	C1-C2-N4-C5 178°; C2-N4-C5-C6 -177°; C5-C6-C8-C9 73°	0.03
4	C1-C2-N4-C5 -1°; C2-N4-C5-C6 -171°; C5-C6-C8-C9 73°	0.19
5	C1-C2-N4-C5 0°; C2-N4-C5-C6 178°; C5-C6-C8-C9 -39°	1.60

CC(=O)N/C=C(/C)CC(=O)O:

conformer	shape	relative energy (kcal/mol)
1	C1-C2-N4-C5 -171°; C2-N4-C5-C6 -172°; C5-C6-C8-C9 -73°; C6-C8-C9-O10 88°; C8-C9-O11-H22 176°; hydrogen bond N4-H···O10 2.08 Å	0.00
2	C1-C2-N4-C5 172°; C2-N4-C5-C6 169°; C5-C6-C8-C9 86°; C6-C8-C9-O10 91°; C8-C9-O11-H22 176°	1.58
3	C1-C2-N4-C5 -5°; C2-N4-C5-C6 164°; C5-C6-C8-C9 88°; C6-C8-C9-O10 93°; C8-C9-O11-H22 176°	3.45
4	C1-C2-N4-C5 -175°; C2-N4-C5-C6 -175°; C5-C6-C8-C9 -102°; C6-C8-C9-O10 3°; C8-C9-O11-H22 180°	3.62